Conformers, calculated (isolated molecules, atoms numbered as in the SMILES, hydrogens last, from a machine-learned potential, ±0.1 kcal/mol):

CN(C)[C@@H]1CC[C@@H](Oc2ccccc2)[C@@H]2NCCC[C@@H]21

| conformer | shape | relative energy (kcal/mol) |
| --- | --- | --- |
| 1 | C1-N2-C4-C5 -57°; C6-C7-O8-C9 -79°; C7-O8-C9-C10 175° | 0.00 |
| 2 | C1-N2-C4-C5 -54°; C6-C7-O8-C9 -78°; C7-O8-C9-C10 178° | 0.25 |
| 3 | C1-N2-C4-C5 -57°; C6-C7-O8-C9 -115°; C7-O8-C9-C10 -39° | 0.72 |
| 4 | C1-N2-C4-C5 -174°; C6-C7-O8-C9 -78°; C7-O8-C9-C10 177° | 2.38 |

CN(C)[C@@H]1CC[C@H](Oc2ccccc2)[C@@H]2NCCC[C@@H]21

| conformer | shape | relative energy (kcal/mol) |
| --- | --- | --- |
| 1 | C1-N2-C4-C5 44°; C6-C7-O8-C9 77°; C7-O8-C9-C10 5°; N2 on C4 axial; O8 on C7 equatorial; N16 on C15 axial; C19 on C20 equatorial; C7 on C15 equatorial; C4 on C20 axial | 0.00 |
| 2 | C1-N2-C4-C5 43°; C6-C7-O8-C9 165°; C7-O8-C9-C10 170°; N2 on C4 axial; O8 on C7 equatorial; N16 on C15 axial; C19 on C20 equatorial; C7 on C15 equatorial; C4 on C20 axial | 0.12 |
| 3 | C1-N2-C4-C5 -180°; C6-C7-O8-C9 160°; C7-O8-C9-C10 -176° | 3.50 |
| 4 | C1-N2-C4-C5 -52°; C6-C7-O8-C9 160°; C7-O8-C9-C10 -3° | 4.50 |

CN(C)[C@@H]1CC[C@@H](SC[C@@H](O)c2c[nH]nn2)C[C@@H]1N(C)C

| conformer | shape | relative energy (kcal/mol) |
| --- | --- | --- |
| 1 | C1-N2-C4-C5 -57°; C6-C7-S8-C9 -167°; C7-S8-C9-C10 75°; S8-C9-C10-O11 60°; C9-C10-O11-H37 -48°; N2 on C4 equatorial; S8 on C7 equatorial; N19 on C18 axial | 0.00 |
| 2 | C1-N2-C4-C5 -172°; C6-C7-S8-C9 -100°; C7-S8-C9-C10 69°; S8-C9-C10-O11 55°; C9-C10-O11-H37 -42°; N2 on C4 axial; S8 on C7 axial; N19 on C18 equatorial | 1.98 |
| 3 | C1-N2-C4-C5 -50°; C6-C7-S8-C9 -66°; C7-S8-C9-C10 -144°; S8-C9-C10-O11 62°; C9-C10-O11-H37 -47°; N2 on C4 axial; S8 on C7 axial; N19 on C18 equatorial | 2.74 |
| 4 | C1-N2-C4-C5 -178°; C6-C7-S8-C9 69°; C7-S8-C9-C10 -140°; S8-C9-C10-O11 63°; C9-C10-O11-H37 -49°; N2 on C4 equatorial; S8 on C7 equatorial; N19 on C18 axial | 5.14 |
| 5 | C1-N2-C4-C5 -179°; C6-C7-S8-C9 89°; C7-S8-C9-C10 -75°; S8-C9-C10-O11 173°; C9-C10-O11-H37 123°; N2 on C4 equatorial; S8 on C7 equatorial; N19 on C18 axial; hydrogen bond O11-H···N16 2.02 Å | 6.53 |

CN(C)[C@@H]1CC[C@@H](SC[C@H](O)c2c[nH]nn2)C[C@@H]1N(C)C

| conformer | shape | relative energy (kcal/mol) |
| --- | --- | --- |
| 1 | C1-N2-C4-C5 -177°; C6-C7-S8-C9 -71°; C7-S8-C9-C10 -74°; S8-C9-C10-O11 -57°; C9-C10-O11-H37 45°; N2 on C4 equatorial; S8 on C7 equatorial; N19 on C18 axial | 0.00 |
| 2 | C1-N2-C4-C5 -51°; C6-C7-S8-C9 -80°; C7-S8-C9-C10 -80°; S8-C9-C10-O11 -58°; C9-C10-O11-H37 49°; N2 on C4 axial; S8 on C7 axial; N19 on C18 equatorial | 0.90 |
| 3 | C1-N2-C4-C5 -57°; C6-C7-S8-C9 95°; C7-S8-C9-C10 -82°; S8-C9-C10-O11 71°; C9-C10-O11-H37 179°; N2 on C4 equatorial; S8 on C7 equatorial; N19 on C18 axial | 4.45 |
| 4 | C1-N2-C4-C5 -172°; C6-C7-S8-C9 178°; C7-S8-C9-C10 54°; S8-C9-C10-O11 172°; C9-C10-O11-H37 55°; N2 on C4 axial; S8 on C7 axial; N19 on C18 equatorial | 5.15 |
| 5 | C1-N2-C4-C5 88°; C6-C7-S8-C9 -102°; C7-S8-C9-C10 68°; S8-C9-C10-O11 -172°; C9-C10-O11-H37 -121°; N2 on C4 axial; S8 on C7 axial; N19 on C18 equatorial; hydrogen bond O11-H···N16 2.02 Å | 7.09 |